Conformers of Cc1ccc(C[SiH2]N(C)C)cc1 (computed, isolated molecules, atoms numbered as in the SMILES, hydrogens last, machine-learned potential, ±0.1 kcal/mol)

conformer	shape	energy above the lowest (kcal/mol)
1	C4-C5-C6-Si7 -79°; C5-C6-Si7-N8 -51°; C6-Si7-N8-C9 -76°	0.00
2	C4-C5-C6-Si7 -86°; C5-C6-Si7-N8 -53°; C6-Si7-N8-C9 84°	0.02
3	C4-C5-C6-Si7 -83°; C5-C6-Si7-N8 -49°; C6-Si7-N8-C9 84°	0.02
4	C4-C5-C6-Si7 -89°; C5-C6-Si7-N8 -180°; C6-Si7-N8-C9 78°	1.05
5	C4-C5-C6-Si7 -89°; C5-C6-Si7-N8 -179°; C6-Si7-N8-C9 -157°	1.53